Geometry (computed, isolated molecules, Å, at the energy minimum):

34
C12H21N
H 0.2771 3.0913 0.8566
C -0.8715 -0.6922 1.7573
H 1.5602 0.2342 -2.1788
H -1.3435 -2.7593 1.3580
H -0.6844 -0.6630 -2.9557
C -0.6467 -1.5261 -0.9160
H -1.4260 0.2492 1.7970
H 0.7825 2.0674 -1.8137
C -1.7927 -1.7789 1.1766
H -1.3075 1.2836 0.0511
H 1.5411 3.5609 -0.2623
C -2.0343 -1.6508 -0.3382
H -0.6443 -0.9410 2.7968
C -0.0905 -1.3340 -2.3387
H 0.1408 -2.2311 -2.9088
C 0.9709 2.7053 0.1026
C 1.2079 0.7295 1.7060
H -1.2665 0.9023 -1.6485
H 1.8615 -1.2954 -1.3382
H 1.0774 -1.3271 1.0915
H 1.9250 0.3037 2.4101
C 1.0888 -0.5902 -1.6465
H -2.5686 -2.5285 -0.7062
H 0.5007 1.3015 2.3155
H -0.0739 -2.3719 -0.5138
C 1.9227 1.7202 0.7906
N 0.1802 2.2229 -1.0177
H -2.7374 -1.7633 1.7228
C -0.6325 1.0418 -0.7714
C 0.4604 -0.4249 1.0151
H 2.6164 2.3074 1.3980
H -2.6450 -0.7747 -0.5670
C 0.1246 -0.2690 -0.4666
H 2.5272 1.1997 0.0426
SMILES: C1CNC[C@]23CC[C@@H]2CCC[C@@H]3C1

32
C10H20N2
H 0.6090 2.7035 -0.6467
H -1.5023 0.1096 2.2771
H -1.9875 -0.8889 -1.8119
H -1.7094 -2.6045 -2.0315
N -2.5115 -1.0882 0.9433
C -1.2696 -0.4623 1.3762
H 0.2081 -2.3161 -0.2699
H 3.7064 0.7555 -0.3777
H -0.5777 -1.2507 1.6860
C -0.5915 0.4889 0.3721
H 1.8959 -0.4995 0.8914
C -1.5783 -1.7799 -1.3263
H -1.4040 0.9243 -0.2208
C -2.3870 -2.1187 -0.0737
H 2.4669 1.2499 -1.5344
H 2.3041 -1.0910 -0.7069
C 0.0515 1.6383 1.1573
H 0.4881 -1.8732 -1.9324
H -0.7609 2.2262 1.5909
H 0.6262 1.2395 1.9971
C 0.9808 2.5672 0.3813
H 0.3497 0.4160 -1.5392
N 2.3597 2.0938 0.4184
C 0.3642 -0.1959 -0.6303
H 2.9804 2.8600 0.1975
C 2.6451 0.9859 -0.4790
C -0.0875 -1.6010 -1.0450
H -3.1426 -0.3668 0.6176
H -1.9279 -2.9940 0.3961
C 1.8283 -0.2638 -0.1740
H -3.3983 -2.4121 -0.3584
H 0.9717 3.5482 0.8558
SMILES: C1CNC[C@H]2CCNCC[C@H]2C1

32
C10H18N2O2
H 3.4080 0.2937 1.3167
C 0.7667 -0.5801 1.8963
H -1.0398 2.1395 -1.9241
N -0.5843 -0.2395 2.1413
C -2.0866 -0.4013 0.1808
C -1.1337 0.4820 0.9800
H -1.7252 1.3259 1.3381
H 0.3055 -0.5287 -1.2896
C -0.8172 1.0974 -2.1682
H 2.8475 -2.0051 1.5504
C 1.2981 0.6300 1.1474
H 1.2322 0.9103 -1.5901
H -1.1439 -1.0289 2.4320
H 1.3067 -0.7957 2.8246
C 2.2028 -1.9393 0.6600
O 2.6588 -0.9116 -0.1722
C 0.2641 0.5591 -1.2300
H -2.7943 0.7105 -2.8980
O 0.8732 -1.7487 1.0549
H -1.8788 -0.7353 -2.4559
H 2.2465 -2.8596 0.0876
H -1.5474 -1.2749 -0.2073
H 1.4422 1.4265 1.8806
N -2.7790 0.3425 -0.8638
C -2.1091 0.2990 -2.1560
H -3.7142 -0.0220 -0.9685
H -0.4321 1.0816 -3.1901
C 2.6518 0.3268 0.5220
C 0.1158 1.0197 0.2205
H -2.8368 -0.7716 0.8836
H 2.9503 1.0887 -0.1950
H 0.0520 2.1091 0.1923
SMILES: C1CNC[C@H]2N[C@H]3OCOC[C@H]3[C@H]2C1

32
C10H18N2O2
C -0.8849 0.6921 -1.4678
H 2.7989 -1.5233 0.1425
C 0.3013 -2.3940 -1.2292
C -1.6329 2.5997 0.0996
C 0.7007 0.9517 0.4980
H -1.3079 -0.0505 -2.1498
N 1.8730 0.1750 0.9489
H 1.0739 -2.9810 -1.7419
H 2.7468 0.6229 0.7277
O 1.2250 -1.9990 1.3831
H -2.4682 3.2869 0.2380
H 1.4358 -0.6253 -1.6495
H -0.8747 -0.5120 0.3217
H 1.7326 -3.7144 0.3739
H -0.7713 3.2139 -0.1971
H -0.1467 1.2588 -2.0464
H 0.4793 -3.8409 1.6567
H 1.0369 1.7586 -0.1611
C 1.8019 -1.1452 0.3930
H -1.8131 2.4249 2.1249
C -0.0352 1.5507 1.6898
N -1.4139 1.8995 1.3628
C -0.1558 -0.0153 -0.3333
O -0.1663 -3.1194 -0.1052
H -2.3658 2.1888 -1.8788
H -2.8421 1.0273 -0.6451
C -2.0063 1.6240 -1.0148
C 0.8583 -3.2341 0.8415
H -0.0466 0.7985 2.4786
C 0.8661 -1.0458 -0.8129
H 0.5464 2.4081 2.0565
H -0.5450 -2.2814 -1.9045
SMILES: C1CNC[C@H]2N[C@H]3OCOC[C@H]3[C@@H]2C1

32
C10H18N2O2
C 1.4849 0.0030 -0.4769
H 0.0128 1.3047 -1.3570
C 2.2853 1.9000 -2.2830
H 0.6508 0.8146 1.9647
H -2.2708 0.0501 -0.4873
H -1.1924 0.3675 3.3281
C -1.0954 -0.3018 2.4691
H -0.3935 -2.3249 -0.6895
C 0.6468 0.4539 -1.6555
H -2.2500 -2.4344 1.0480
C 2.3687 1.1578 -0.0576
H -2.5657 -1.4885 -1.2552
N -0.2034 -0.6696 -1.9757
C -2.0497 -1.0173 -0.4177
C 0.4241 -0.6338 0.4250
H 1.7749 2.0085 0.2961
C -0.5564 -1.2455 -0.6480
H 3.0984 0.8981 0.7059
H 2.9317 2.1682 -3.1105
C -2.4987 -0.6229 1.9676
O 1.4576 0.8485 -2.7315
H -0.7114 1.1569 0.9248
C -0.1802 0.3457 1.4323
O 3.1161 1.5446 -1.2132
H 0.8657 -1.4475 1.0035
H -2.9970 0.3101 1.6906
H 2.1432 -0.7798 -0.8651
H 0.3637 -1.3276 -2.4976
H 1.6496 2.7468 -1.9872
H -3.0792 -1.0537 2.7851
H -0.6228 -1.2171 2.8402
N -2.6080 -1.5146 0.8276
SMILES: C1CNC[C@H]2N[C@@H]3OCOC[C@H]3[C@H]2C1

26
C8H16N2
H 1.7837 1.0295 1.6253
N -0.8920 1.5122 1.4518
C 1.3483 0.5717 -0.4354
H 1.5996 -2.3571 -1.2588
H 2.2680 2.2789 0.4875
C -1.4650 0.6958 0.3874
H 0.4193 3.0691 1.8118
H -1.3912 1.1782 -0.5959
H -0.4540 -3.3015 -0.3271
H -2.5287 0.5583 0.5913
C -0.8321 -0.6835 0.3171
C -0.5802 -2.5316 -1.1015
H -0.0500 2.9293 0.1143
H 0.6681 -1.1880 -2.2025
H 2.3485 0.3278 -0.8029
H 1.2162 -1.1795 0.7565
C 0.2145 2.3530 1.0152
H -1.6114 2.1021 1.8421
C 0.6693 -0.7468 -0.0839
C 1.4782 1.5615 0.7211
H -0.9334 -1.1319 1.3133
H -0.9070 -3.0172 -2.0197
C 0.7040 -1.7381 -1.2607
N -1.5129 -1.4815 -0.7091
H -2.3868 -1.8550 -0.3636
H 0.8269 1.0443 -1.2734
SMILES: C1CNC[C@H]2NCC[C@H]2C1